Geometry, calculated (gas phase, Å, at the energy minimum)

16
C6H7FO2
C 1.465 0.992 -0.144
C 0.891 -1.272 -1.030
C -0.449 -0.207 0.793
C -1.174 1.007 1.300
F 2.498 1.192 -0.954
H -2.638 -0.547 0.648
H -1.937 0.455 -0.705
O 1.824 -1.111 -1.985
H 1.315 1.813 0.541
C -1.840 0.093 0.308
H -0.374 -1.042 1.476
O 0.269 -2.297 -0.899
C 0.689 -0.095 -0.153
H -0.869 1.980 0.945
H -1.518 0.988 2.322
H 1.849 -1.950 -2.463

Structure: O=C(O)/C(=C\F)C1CC1

17
C6H8O3
H 1.842 0.140 -0.451
C 0.764 0.150 -0.549
O -1.005 -1.772 2.110
H 0.317 2.204 0.557
H 0.894 1.832 -2.025
H -0.767 1.594 -1.307
H -0.695 -0.827 -1.880
H 0.957 -0.615 -2.614
H -0.951 0.558 2.443
O 0.113 -2.519 0.319
C 0.239 -0.287 -1.880
C -0.396 0.778 1.545
C -0.270 -1.587 0.984
C 0.202 1.169 -1.528
H -1.096 -2.728 2.200
C 0.002 -0.177 0.683
O -0.150 2.088 1.393

Structure: O=C(O)/C(=C/O)C1CC1